Conformers, computed (isolated molecules, atoms numbered as in the SMILES, hydrogens last, from a machine-learned potential, ±0.004 eV)

O[C@H]1CC[C@@H]2CS[C@H](S)NC[C@H]2C1:

{"conformer": "1", "shape": "H14-O1-C2-C3 179°; S7-C8-S9-H24 -71°; O1 on C2 equatorial; C6 on C5 equatorial; C11 on C12 equatorial", "relative_energy_ev": 0.000}
{"conformer": "2", "shape": "H14-O1-C2-C3 58°; S7-C8-S9-H24 75°; O1 on C2 equatorial; C6 on C5 equatorial; C11 on C12 equatorial", "relative_energy_ev": 0.039}
{"conformer": "3", "shape": "H14-O1-C2-C3 -62°; S7-C8-S9-H24 -179°; O1 on C2 equatorial; C6 on C5 equatorial; C11 on C12 equatorial", "relative_energy_ev": 0.061}
{"conformer": "4", "shape": "H14-O1-C2-C3 -178°; S7-C8-S9-H24 43°; O1 on C2 equatorial; C6 on C5 equatorial; C11 on C12 equatorial", "relative_energy_ev": 0.078}
{"conformer": "5", "shape": "H14-O1-C2-C3 -64°; S7-C8-S9-H24 -51°; O1 on C2 equatorial; C6 on C5 equatorial; C11 on C12 equatorial", "relative_energy_ev": 0.091}

C#C[C@H]1N[C@H](OC(F)(F)F)[C@H]2C[C@H](C(F)F)[C@H](O)C[C@@H]21:

{"conformer": "1", "shape": "N4-C5-O6-C7 91°; C5-O6-C7-F8 -51°; C12-C13-C14-F15 -61°; C13-C17-O18-H31 -180°; C5 on C11 equatorial; C14 on C13 axial; O18 on C17 equatorial; C3 on C20 equatorial", "relative_energy_ev": 0.000}
{"conformer": "2", "shape": "N4-C5-O6-C7 173°; C5-O6-C7-F8 78°; C12-C13-C14-F15 -61°; C13-C17-O18-H31 -180°; C5 on C11 equatorial; C14 on C13 axial; O18 on C17 equatorial; C3 on C20 equatorial", "relative_energy_ev": 0.103}
{"conformer": "3", "shape": "N4-C5-O6-C7 91°; C5-O6-C7-F8 -172°; C12-C13-C14-F15 -71°; C13-C17-O18-H31 58°", "relative_energy_ev": 0.106}
{"conformer": "4", "shape": "N4-C5-O6-C7 152°; C5-O6-C7-F8 56°; C12-C13-C14-F15 58°; C13-C17-O18-H31 171°", "relative_energy_ev": 0.108}

C#C[C@H]1N[C@H](OC(F)(F)F)[C@H]2C[C@H](C(F)F)[C@@H](O)C[C@H]21:

{"conformer": "1", "shape": "N4-C5-O6-C7 90°; C5-O6-C7-F8 -174°; C12-C13-C14-F15 -58°; C13-C17-O18-H31 174°; C5 on C11 axial; C14 on C13 equatorial; O18 on C17 equatorial; C3 on C20 equatorial", "relative_energy_ev": 0.000}
{"conformer": "2", "shape": "N4-C5-O6-C7 89°; C5-O6-C7-F8 65°; C12-C13-C14-F15 175°; C13-C17-O18-H31 -53°; C5 on C11 axial; C14 on C13 equatorial; O18 on C17 equatorial; C3 on C20 equatorial", "relative_energy_ev": 0.061}
{"conformer": "3", "shape": "N4-C5-O6-C7 146°; C5-O6-C7-F8 -65°; C12-C13-C14-F15 -178°; C13-C17-O18-H31 -63°", "relative_energy_ev": 0.103}
{"conformer": "4", "shape": "N4-C5-O6-C7 145°; C5-O6-C7-F8 56°; C12-C13-C14-F15 -56°; C13-C17-O18-H31 -175°", "relative_energy_ev": 0.103}
{"conformer": "5", "shape": "N4-C5-O6-C7 89°; C5-O6-C7-F8 -55°; C12-C13-C14-F15 41°; C13-C17-O18-H31 51°; C5 on C11 axial; C14 on C13 equatorial; O18 on C17 equatorial; C3 on C20 equatorial", "relative_energy_ev": 0.115}

C#C[C@H]1N[C@H](OC(F)(F)F)[C@@H]2C[C@H](C(F)F)[C@H](O)C[C@@H]21:

{"conformer": "1", "shape": "N4-C5-O6-C7 149°; C5-O6-C7-F8 55°; C12-C13-C14-F15 62°; C13-C17-O18-H31 170°; C5 on C11 equatorial; C14 on C13 equatorial; O18 on C17 axial; C3 on C20 axial", "relative_energy_ev": 0.000}
{"conformer": "2", "shape": "N4-C5-O6-C7 57°; C5-O6-C7-F8 34°; C12-C13-C14-F15 62°; C13-C17-O18-H31 170°; C5 on C11 equatorial; C14 on C13 equatorial; O18 on C17 axial; C3 on C20 axial", "relative_energy_ev": 0.019}
{"conformer": "3", "shape": "N4-C5-O6-C7 149°; C5-O6-C7-F8 55°; C12-C13-C14-F15 -61°; C13-C17-O18-H31 48°; C5 on C11 equatorial; C14 on C13 equatorial; O18 on C17 axial; C3 on C20 axial", "relative_energy_ev": 0.034}
{"conformer": "4", "shape": "N4-C5-O6-C7 137°; C5-O6-C7-F8 175°; C12-C13-C14-F15 -61°; C13-C17-O18-H31 51°; C5 on C11 equatorial; C14 on C13 equatorial; O18 on C17 axial; C3 on C20 axial", "relative_energy_ev": 0.044}
{"conformer": "5", "shape": "N4-C5-O6-C7 91°; C5-O6-C7-F8 -52°; C12-C13-C14-F15 61°; C13-C17-O18-H31 -176°", "relative_energy_ev": 0.154}

CC(=O)C[C@H]1CC[C@H](CC(=O)O)C1=O:

{"conformer": "1", "shape": "C1-C2-C4-C5 -177°; C2-C4-C5-C6 -66°; C7-C8-C9-C10 -63°; C8-C9-C10-O11 -6°; C9-C10-O12-H28 178°", "relative_energy_ev": 0.000}
{"conformer": "2", "shape": "C1-C2-C4-C5 178°; C2-C4-C5-C6 -65°; C7-C8-C9-C10 72°; C8-C9-C10-O11 9°; C9-C10-O12-H28 -179°", "relative_energy_ev": 0.040}
{"conformer": "3", "shape": "C1-C2-C4-C5 -178°; C2-C4-C5-C6 72°; C7-C8-C9-C10 -63°; C8-C9-C10-O11 -8°; C9-C10-O12-H28 178°", "relative_energy_ev": 0.046}
{"conformer": "4", "shape": "C1-C2-C4-C5 177°; C2-C4-C5-C6 -67°; C7-C8-C9-C10 159°; C8-C9-C10-O11 -124°; C9-C10-O12-H28 -2°; hydrogen bond O12-H···O14 1.76 Å", "relative_energy_ev": 0.063}
{"conformer": "5", "shape": "C1-C2-C4-C5 -176°; C2-C4-C5-C6 74°; C7-C8-C9-C10 72°; C8-C9-C10-O11 10°; C9-C10-O12-H28 -179°", "relative_energy_ev": 0.063}

CC(=O)C[C@H]1CC[C@@H](CC(=O)O)C1=O:

{"conformer": "1", "shape": "C1-C2-C4-C5 -177°; C2-C4-C5-C6 73°; C7-C8-C9-C10 63°; C8-C9-C10-O11 2°; C9-C10-O12-H28 -179°", "relative_energy_ev": 0.000}
{"conformer": "2", "shape": "C1-C2-C4-C5 -173°; C2-C4-C5-C6 72°; C7-C8-C9-C10 61°; C8-C9-C10-O11 11°; C9-C10-O12-H28 -178°", "relative_energy_ev": 0.014}
{"conformer": "3", "shape": "C1-C2-C4-C5 -177°; C2-C4-C5-C6 -63°; C7-C8-C9-C10 -169°; C8-C9-C10-O11 29°; C9-C10-O12-H28 -178°", "relative_energy_ev": 0.035}
{"conformer": "4", "shape": "C1-C2-C4-C5 -175°; C2-C4-C5-C6 74°; C7-C8-C9-C10 -74°; C8-C9-C10-O11 -8°; C9-C10-O12-H28 179°", "relative_energy_ev": 0.055}
{"conformer": "5", "shape": "C1-C2-C4-C5 -178°; C2-C4-C5-C6 75°; C7-C8-C9-C10 -171°; C8-C9-C10-O11 30°; C9-C10-O12-H28 -179°", "relative_energy_ev": 0.084}